## Tautomers (computed, isolated molecules, 298.15 K, ±0.4 kcal/mol)

tautomer A: tautomer B | ΔH (A to B) (kcal/mol) | ΔG (A to B) (kcal/mol)
FC(F)Cc1nn[nH]n1: FC(F)Cc1nnn[nH]1 | 1.0 | 1.1